## Computed bond lengths and angles (gas phase, atoms numbered as in the SMILES, hydrogens last)

### C#CC/N=C\c1ccc([N+](=O)[O-])cc1

{"bond": "C1#C2", "length_angstrom": 1.205}
{"bond": "C2-C3", "length_angstrom": 1.462}
{"bond": "C3-N4", "length_angstrom": 1.463}
{"bond": "N4=C5", "length_angstrom": 1.273}
{"bond": "C5-C6", "length_angstrom": 1.485}
{"bond": "C6:C7", "length_angstrom": 1.398}
{"bond": "C7:C8", "length_angstrom": 1.386}
{"bond": "C8:C9", "length_angstrom": 1.386}
{"bond": "C9-N10", "length_angstrom": 1.470}
{"bond": "N10=O11", "length_angstrom": 1.222}
{"bond": "N10-O12", "length_angstrom": 1.222}
{"bond": "C9:C13", "length_angstrom": 1.385}
{"bond": "C13:C14", "length_angstrom": 1.388}
{"bond": "C14:C6", "length_angstrom": 1.398}

{"angle": "C1-C2-C3", "value_degrees": 178.6}
{"angle": "C2-C3-N4", "value_degrees": 111.0}
{"angle": "C3-N4-C5", "value_degrees": 119.8}
{"angle": "N4-C5-C6", "value_degrees": 130.1}
{"angle": "C5-C6-C7", "value_degrees": 117.7}
{"angle": "C5-C6-C14", "value_degrees": 122.9}
{"angle": "C7-C6-C14", "value_degrees": 119.4}
{"angle": "C6-C7-C8", "value_degrees": 120.9}
{"angle": "C7-C8-C9", "value_degrees": 118.2}
{"angle": "C8-C9-N10", "value_degrees": 118.7}
{"angle": "C8-C9-C13", "value_degrees": 122.5}
{"angle": "N10-C9-C13", "value_degrees": 118.8}
{"angle": "C9-N10-O11", "value_degrees": 117.5}
{"angle": "C9-N10-O12", "value_degrees": 117.5}

### C(=N/CC1CC1)/c1cccs1

{"bond": "C1=N2", "length_angstrom": 1.276}
{"bond": "N2-C3", "length_angstrom": 1.450}
{"bond": "C3-C4", "length_angstrom": 1.509}
{"bond": "C4-C5", "length_angstrom": 1.499}
{"bond": "C5-C6", "length_angstrom": 1.506}
{"bond": "C1-C7", "length_angstrom": 1.463}
{"bond": "C7:C8", "length_angstrom": 1.380}
{"bond": "C8:C9", "length_angstrom": 1.416}
{"bond": "C9:C10", "length_angstrom": 1.368}
{"bond": "C10:S11", "length_angstrom": 1.702}
{"bond": "C6-C4", "length_angstrom": 1.499}
{"bond": "S11:C7", "length_angstrom": 1.728}

{"angle": "N2-C1-C7", "value_degrees": 130.6}
{"angle": "C1-N2-C3", "value_degrees": 120.3}
{"angle": "N2-C3-C4", "value_degrees": 111.1}
{"angle": "C3-C4-C5", "value_degrees": 120.4}
{"angle": "C3-C4-C6", "value_degrees": 120.3}
{"angle": "C5-C4-C6", "value_degrees": 60.3}
{"angle": "C4-C5-C6", "value_degrees": 59.8}
{"angle": "C5-C6-C4", "value_degrees": 59.9}
{"angle": "C1-C7-C8", "value_degrees": 133.7}
{"angle": "C1-C7-S11", "value_degrees": 116.2}
{"angle": "C8-C7-S11", "value_degrees": 110.2}
{"angle": "C7-C8-C9", "value_degrees": 112.9}
{"angle": "C8-C9-C10", "value_degrees": 112.6}
{"angle": "C9-C10-S11", "value_degrees": 111.7}

### C(=N\CC1CC1)/c1cccs1

{"bond": "C1=N2", "length_angstrom": 1.272}
{"bond": "N2-C3", "length_angstrom": 1.451}
{"bond": "C3-C4", "length_angstrom": 1.504}
{"bond": "C4-C5", "length_angstrom": 1.500}
{"bond": "C5-C6", "length_angstrom": 1.506}
{"bond": "C1-C7", "length_angstrom": 1.452}
{"bond": "C7:C8", "length_angstrom": 1.373}
{"bond": "C8:C9", "length_angstrom": 1.418}
{"bond": "C9:C10", "length_angstrom": 1.368}
{"bond": "C10:S11", "length_angstrom": 1.711}
{"bond": "C6-C4", "length_angstrom": 1.499}
{"bond": "S11:C7", "length_angstrom": 1.719}

{"angle": "N2-C1-C7", "value_degrees": 122.2}
{"angle": "C1-N2-C3", "value_degrees": 117.1}
{"angle": "N2-C3-C4", "value_degrees": 110.3}
{"angle": "C3-C4-C5", "value_degrees": 118.8}
{"angle": "C3-C4-C6", "value_degrees": 118.5}
{"angle": "C5-C4-C6", "value_degrees": 60.3}
{"angle": "C4-C5-C6", "value_degrees": 59.8}
{"angle": "C5-C6-C4", "value_degrees": 59.9}
{"angle": "C1-C7-C8", "value_degrees": 126.8}
{"angle": "C1-C7-S11", "value_degrees": 121.8}
{"angle": "C8-C7-S11", "value_degrees": 111.5}
{"angle": "C7-C8-C9", "value_degrees": 112.7}
{"angle": "C8-C9-C10", "value_degrees": 111.9}
{"angle": "C9-C10-S11", "value_degrees": 112.4}

### C(=N/CC1CC1)/c1ccncc1

{"bond": "C1=N2", "length_angstrom": 1.272}
{"bond": "N2-C3", "length_angstrom": 1.455}
{"bond": "C3-C4", "length_angstrom": 1.502}
{"bond": "C4-C5", "length_angstrom": 1.500}
{"bond": "C5-C6", "length_angstrom": 1.506}
{"bond": "C1-C7", "length_angstrom": 1.485}
{"bond": "C7:C8", "length_angstrom": 1.393}
{"bond": "C8:C9", "length_angstrom": 1.390}
{"bond": "C9:N10", "length_angstrom": 1.335}
{"bond": "N10:C11", "length_angstrom": 1.335}
{"bond": "C11:C12", "length_angstrom": 1.388}
{"bond": "C6-C4", "length_angstrom": 1.500}
{"bond": "C12:C7", "length_angstrom": 1.394}

{"angle": "N2-C1-C7", "value_degrees": 129.6}
{"angle": "C1-N2-C3", "value_degrees": 121.3}
{"angle": "N2-C3-C4", "value_degrees": 109.5}
{"angle": "C3-C4-C5", "value_degrees": 118.6}
{"angle": "C3-C4-C6", "value_degrees": 118.7}
{"angle": "C5-C4-C6", "value_degrees": 60.3}
{"angle": "C4-C5-C6", "value_degrees": 59.9}
{"angle": "C5-C6-C4", "value_degrees": 59.8}
{"angle": "C1-C7-C8", "value_degrees": 123.8}
{"angle": "C1-C7-C12", "value_degrees": 118.8}
{"angle": "C8-C7-C12", "value_degrees": 117.3}
{"angle": "C7-C8-C9", "value_degrees": 118.9}
{"angle": "C8-C9-N10", "value_degrees": 124.0}
{"angle": "C9-N10-C11", "value_degrees": 116.8}

### C(=N\CC1CC1)/c1ccncc1

{"bond": "C1=N2", "length_angstrom": 1.269}
{"bond": "N2-C3", "length_angstrom": 1.451}
{"bond": "C3-C4", "length_angstrom": 1.504}
{"bond": "C4-C5", "length_angstrom": 1.501}
{"bond": "C5-C6", "length_angstrom": 1.506}
{"bond": "C1-C7", "length_angstrom": 1.471}
{"bond": "C7:C8", "length_angstrom": 1.394}
{"bond": "C8:C9", "length_angstrom": 1.386}
{"bond": "C9:N10", "length_angstrom": 1.339}
{"bond": "N10:C11", "length_angstrom": 1.333}
{"bond": "C11:C12", "length_angstrom": 1.391}
{"bond": "C6-C4", "length_angstrom": 1.499}
{"bond": "C12:C7", "length_angstrom": 1.391}

{"angle": "N2-C1-C7", "value_degrees": 122.1}
{"angle": "C1-N2-C3", "value_degrees": 117.0}
{"angle": "N2-C3-C4", "value_degrees": 110.4}
{"angle": "C3-C4-C5", "value_degrees": 118.5}
{"angle": "C3-C4-C6", "value_degrees": 118.5}
{"angle": "C5-C4-C6", "value_degrees": 60.3}
{"angle": "C4-C5-C6", "value_degrees": 59.8}
{"angle": "C5-C6-C4", "value_degrees": 59.9}
{"angle": "C1-C7-C8", "value_degrees": 122.0}
{"angle": "C1-C7-C12", "value_degrees": 120.1}
{"angle": "C8-C7-C12", "value_degrees": 117.9}
{"angle": "C7-C8-C9", "value_degrees": 118.6}
{"angle": "C8-C9-N10", "value_degrees": 124.0}
{"angle": "C9-N10-C11", "value_degrees": 116.8}